## Computed bond lengths and angles of O=C(Oc1nnon1)[C@@H]1CC[C@@H]2SCS[C@]23CCO[C@@H]13 (isolated molecules, atoms numbered as in the SMILES, hydrogens last)

bond: length (Å)
O1=C2: 1.192
C2-O3: 1.386
O3-C4: 1.343
C4:N5: 1.374
N5:N6: 1.253
N6:O7: 1.399
O7:N8: 1.353
C2-C9: 1.501
C9-C10: 1.561
C10-C11: 1.558
C11-C12: 1.517
C12-S13: 1.803
S13-C14: 1.843
C14-S15: 1.842
S15-C16: 1.826
C16-C17: 1.530
C17-C18: 1.558
C18-O19: 1.455
O19-C20: 1.404
N8:C4: 1.295
C20-C9: 1.515
C16-C12: 1.521
C20-C16: 1.515
C9-H21: 1.090
C10-H22: 1.089
C10-H23: 1.089
C11-H24: 1.090
C11-H25: 1.089
C12-H26: 1.092
C14-H27: 1.086
C14-H28: 1.086
C17-H29: 1.091
C17-H30: 1.086
C18-H31: 1.089
C18-H32: 1.086
C20-H33: 1.101

angle: value (degrees)
O1-C2-O3: 122.2
O1-C2-C9: 127.7
O3-C2-C9: 110.1
C2-O3-C4: 114.9
O3-C4-N5: 123.3
O3-C4-N8: 123.6
N5-C4-N8: 113.0
C4-N5-N6: 106.6
N5-N6-O7: 108.1
N6-O7-N8: 108.8
O7-N8-C4: 103.5
C2-C9-C10: 111.2
C2-C9-C20: 109.2
C10-C9-C20: 104.6